**Bond dissociation enthalpies (calculated, gas phase, 298.15 K, ±0.5 kcal/mol)**

C#Cc1nc(C(C)(C)C)cs1

bond  radicals formed                 bond dissociation enthalpy (kcal/mol)
C-C   [C]#C + CC(C)(C)c1cs[c]n1       136.5
C-H   [C]#Cc1nc(C(C)(C)C)cs1 + [H]    130.0
C-H   C#Cc1nc(C(C)(C)C)[c]s1 + [H]    117.7
C-C   C#Cc1n[c]cs1 + C[C](C)C         104.4
C-H   C#Cc1nc(C([CH2])(C)C)cs1 + [H]  102.7
C-C   C#Cc1nc([C](C)C)cs1 + [CH3]     77.0

C#Cc1nc(C(C)=O)cs1

bond  radicals formed               bond dissociation enthalpy (kcal/mol)
C-C   [C]#C + CC(=O)c1cs[c]n1       137.0
C-H   [C]#Cc1nc(C(C)=O)cs1 + [H]    131.4
C-H   C#Cc1nc(C(C)=O)[c]s1 + [H]    119.9
C-C   C#Cc1n[c]cs1 + C[C]=O         101.0
C-H   C#Cc1nc(C([CH2])=O)cs1 + [H]  95.6
C-C   C#Cc1nc([C]=O)cs1 + [CH3]     88.6

C#Cc1nc(C2CC2)cs1

bond  radicals formed             bond dissociation enthalpy (kcal/mol)
C-C   [C]#C + [c]1nc(C2CC2)cs1    134.8
C-H   [C]#Cc1nc(C2CC2)cs1 + [H]   127.3
C-H   C#Cc1nc(C2CC2)[c]s1 + [H]   117.9
C-C   C#Cc1n[c]cs1 + [CH]1CC1     115.3
C-H   C#Cc1nc(C2[CH]C2)cs1 + [H]  108.4
C-H   C#Cc1nc([C]2CC2)cs1 + [H]   99.1

C#Cc1nc(Cl)cs1

bond  radicals formed         bond dissociation enthalpy (kcal/mol)
C-C   [C]#C + Clc1cs[c]n1     137.3
C-H   [C]#Cc1nc(Cl)cs1 + [H]  131.1
C-H   C#Cc1nc(Cl)[c]s1 + [H]  119.9
C-Cl  C#Cc1n[c]cs1 + [Cl]     96.6